Electron affinities of radicals, computed (isolated molecules, 298.15 K, ±1.8 kJ/mol):

radical,anion,electron affinity (kJ/mol)
ClC1=N[N]C=C1,Clc1cc[n-]n1,311
ClCC1=N[N]C=C1,ClCc1cc[n-]n1,317
ClCC1=CC=N[N]1,ClCc1ccn[n-]1,318
FC1=N[N]C(Br)=C1,Fc1cc(Br)[n-]n1,335
FC(F)C1=CC=N[N]1,FC(F)c1ccn[n-]1,338